**Reaction enthalpies from bond strengths (calculated, gas phase, 298.15 K, bond dissociation enthalpies in kJ/mol, machine-learned potential, ±2 kJ/mol)**

CCOC1OC1OC + [H][H] → C + COC1OC1OC: ΔH -39.4 kJ/mol
  broken: C-C in CCOC1OC1OC 373.7, H-H in [H][H] 435.4
  formed: C-H in C 438.0, C-H in COC1OC1OC 410.5

CCOCCC1CCC1 + [H][H] → CCC1CCC1 + CCO: ΔH -66.4 kJ/mol
  broken: C-O in CCOCCC1CCC1 361.0, H-H in [H][H] 435.4
  formed: C-H in CCC1CCC1 424.3, O-H in CCO 438.5

CCOCOC1CC1C + ClCl → Cl + CCOCOC1C(C)C1Cl: ΔH -110.4 kJ/mol
  broken: H-C in CCOCOC1CC1C 456.4, Cl-Cl in ClCl 242.0
  formed: H-Cl in Cl 431.1, C-Cl in CCOCOC1C(C)C1Cl 377.7